**Electron affinities of radicals, computed (gas phase, 298.15 K, from a machine-learned potential, ±2 kJ/mol)**

radical,anion,electron affinity (kJ/mol)
O=C[C]1CCCCC1C(F)(F)F,O=C[C-]1CCCCC1C(F)(F)F,201.6